## Deprotonation enthalpies, computed (gas phase, 298.15 K, machine-learned potential, ±0.5 kcal/mol)

### CC#CCOP(=O)(O)OC

ion formed           atom  deprotonation enthalpy (kcal/mol)
CC#CCOP(=O)([O-])OC  O     327.7

### CC(=O)CC1CCC(C2CCC2)C1

ion formed                   atom  deprotonation enthalpy (kcal/mol)
CC(=O)[CH-]C1CCC(C2CCC2)C1   C     364.9
[CH2-]C(=O)CC1CCC(C2CCC2)C1  C     366.2

### CS(=O)(=O)C1CCOC1=O

ion formed                atom  deprotonation enthalpy (kcal/mol)
CS(=O)(=O)[C-]1CCOC1=O    C     341.7
[CH2-]S(=O)(=O)C1CCOC1=O  C     357.5

### CN(CF)C(=O)CBr

ion formed          atom  deprotonation enthalpy (kcal/mol)
CN(CF)C(=O)[CH-]Br  C     358.4

### N#Cc1ccc[nH]1

ion formed     atom  deprotonation enthalpy (kcal/mol)
N#Cc1ccc[n-]1  N     338.8